## Calculated conformers (isolated molecules, atoms numbered as in the SMILES, hydrogens last, machine-learned potential, ±0.1 kcal/mol)

### CC(=O)O[C@@H]1CCC[C@H](O)N1

conformer: shape | relative energy (kcal/mol)
1: C1-C2-O4-C5 -179°; C2-O4-C5-C6 -83°; C8-C9-O10-H23 -81°; O4 on C5 axial; O10 on C9 axial | 0.00
2: C1-C2-O4-C5 -174°; C2-O4-C5-C6 -176°; C8-C9-O10-H23 67°; O4 on C5 axial; O10 on C9 axial; hydrogen bond N11-H···O3 2.29 Å | 0.60
3: C1-C2-O4-C5 180°; C2-O4-C5-C6 -168°; C8-C9-O10-H23 -70°; O4 on C5 equatorial; O10 on C9 equatorial | 2.42
4: C1-C2-O4-C5 -178°; C2-O4-C5-C6 -83°; C8-C9-O10-H23 66°; O4 on C5 axial; O10 on C9 axial | 3.61

### C[S@@](=O)[C@@H]1O[C@H]1[C@H]1CO1

1: C1-S2-C4-O5 -58°; O5-C6-C7-C8 -24° | 0.00
2: C1-S2-C4-O5 -57°; O5-C6-C7-C8 -168° | 1.25
3: C1-S2-C4-O5 160°; O5-C6-C7-C8 39° | 4.49
4: C1-S2-C4-O5 158°; O5-C6-C7-C8 76° | 4.58

### C[S@@](=O)[C@H]1O[C@@H]1[C@@H]1CO1

1: C1-S2-C4-O5 74°; O5-C6-C7-C8 27° | 0.00
2: C1-S2-C4-O5 72°; O5-C6-C7-C8 169° | 0.43
3: C1-S2-C4-O5 69°; O5-C6-C7-C8 -102° | 2.42

### C[S@@](=O)[C@H]1O[C@@H]1[C@H]1CO1

1: C1-S2-C4-O5 75°; O5-C6-C7-C8 -128° | 0.00
2: C1-S2-C4-O5 70°; O5-C6-C7-C8 110° | 0.83